Calculated molecules in contact (gas phase, best geometry found, against the relaxed molecules far apart, ±0.1 kcal/mol)

pair                          binding energy (kcal/mol)  closest contact
CP(C)[C@@H](F)Cl with C#N     3.9                        H···N 2.64 Å
CC#C[C@@H](C)N with CN(C)C    6.0                        H···N 2.20 Å
Oc1ccccn1 with C[N+](=O)[O-]  7.5                        H···O 1.89 Å
CC[C@@H]1CCN1 with F          14.7                       N···H 1.62 Å

16
CP(C)[C@@H](F)Cl and C#N, binding energy 3.9 kcal/mol
C -1.49 0.79 -1.35
P -0.21 -0.25 -0.55
C 1.27 0.81 -0.77
C -0.56 0.20 1.22
F -0.70 1.54 1.42
Cl -2.06 -0.61 1.74
H -1.34 0.75 -2.43
H -2.48 0.39 -1.13
H -1.44 1.83 -1.02
H 1.56 0.79 -1.82
H 1.09 1.84 -0.46
H 2.09 0.40 -0.18
H 0.23 -0.16 1.87
C 1.32 -2.80 1.14
N 2.03 -2.09 1.72
H 0.66 -3.44 0.60

19
Oc1ccccn1 and C[N+](=O)[O-], binding energy 7.5 kcal/mol
O 0.90 -0.66 -1.58
C -0.32 -0.67 -1.04
C -1.39 -1.07 -1.85
C -2.65 -1.08 -1.29
C -2.82 -0.69 0.04
C -1.69 -0.31 0.75
N -0.46 -0.29 0.22
H 1.55 -0.44 -0.90
H -1.21 -1.37 -2.87
H -3.51 -1.39 -1.88
H -3.79 -0.69 0.51
H -1.77 -0.00 1.78
C 2.01 1.73 1.15
N 3.01 0.64 1.19
O 3.03 -0.14 0.24
O 3.74 0.56 2.16
H 1.04 1.25 1.06
H 2.21 2.31 0.26
H 2.12 2.32 2.05